## Calculated enthalpies of isomers (gas phase, 298.15 K, ±1 kJ/mol)

### C8H16N2O3S

isomer	enthalpy above the lowest of these (kJ/mol)
CS(=O)(=O)[C@H]1[C@H]2CCCN[C@H]2[C@H]1NO	0
CS(=O)(=O)[C@H]1[C@@H]2CCCN[C@H]2[C@@H]1NO	13
CS(=O)(=O)[C@H]1[C@H]2CCCN[C@@H]2[C@H]1NO	15
CS(=O)(=O)[C@H]1[C@@H]2CCCN[C@H]2[C@H]1NO	20

### C9H16

isomer	enthalpy above the lowest of these (kJ/mol)
C=CC/C=C/CC(C)C	0
C=CC/C=C\CC(C)C	5

### C8H9BO4S

isomer	enthalpy above the lowest of these (kJ/mol)
O=C(/C=C\B(O)O)OCc1cccs1	0
O=C(/C=C/B(O)O)OCc1cccs1	14